# Bond lengths and angles (calculated, isolated molecules, atoms numbered as in the SMILES, hydrogens last)

## CN(C)NC(=S)NP(C)C

bond	length (Å)
C1-N2	1.459
N2-C3	1.455
N2-N4	1.404
N4-C5	1.369
C5=S6	1.662
C5-N7	1.345
N7-P8	1.739
P8-C9	1.836
P8-C10	1.832

angle	value (degrees)
C1-N2-C3	111.8
C1-N2-N4	110.2
C3-N2-N4	109.1
N2-N4-C5	119.5
N4-C5-S6	120.6
N4-C5-N7	115.2
S6-C5-N7	124.2
C5-N7-P8	123.0
N7-P8-C9	94.9
N7-P8-C10	100.6
C9-P8-C10	98.5

## CS(=O)(=O)c1cccc(C(=O)OCC(=O)O)c1

bond	length (Å)
C1-S2	1.767
S2=O3	1.433
S2=O4	1.432
S2-C5	1.767
C5:C6	1.391
C6:C7	1.391
C7:C8	1.388
C8:C9	1.395
C9-C10	1.485
C10=O11	1.203
C10-O12	1.349
O12-C13	1.414
C13-C14	1.512
C14=O15	1.197
C14-O16	1.344
C9:C17	1.392
C17:C5	1.389

angle	value (degrees)
C1-S2-O3	107.9
C1-S2-O4	107.7
C1-S2-C5	103.0
O3-S2-O4	120.9
O3-S2-C5	107.9
O4-S2-C5	108.0
S2-C5-C6	119.4
S2-C5-C17	119.0
C6-C5-C17	121.6
C5-C6-C7	119.1
C6-C7-C8	120.0
C7-C8-C9	120.3
C8-C9-C10	117.9
C8-C9-C17	120.3

## C#CC[C@H]1CC[C@@H]1C(F)F

bond	length (Å)
C1#C2	1.206
C2-C3	1.462
C3-C4	1.524
C4-C5	1.544
C5-C6	1.545
C6-C7	1.544
C7-C8	1.496
C8-F9	1.363
C8-F10	1.364
C7-C4	1.544

angle	value (degrees)
C1-C2-C3	178.3
C2-C3-C4	112.9
C3-C4-C5	119.6
C3-C4-C7	118.9
C5-C4-C7	88.0
C4-C5-C6	88.6
C5-C6-C7	88.0
C6-C7-C8	118.7
C6-C7-C4	88.6
C8-C7-C4	117.9
C7-C8-F9	110.9
C7-C8-F10	109.8
F9-C8-F10	106.5

## c1cc(CC[C@]23CCCN[C@@H]2CCC3)n[nH]1

bond	length (Å)
C1:C2	1.375
C2:C3	1.414
C3-C4	1.493
C4-C5	1.534
C5-C6	1.542
C6-C7	1.526
C7-C8	1.532
C8-C9	1.526
C9-N10	1.464
N10-C11	1.450
C11-C12	1.520
C12-C13	1.551
C13-C14	1.550
C3:N15	1.330
N15:N16	1.347
N16:C1	1.351
C11-C6	1.539
C14-C6	1.534

angle	value (degrees)
C2-C1-N16	106.3
C1-C2-C3	105.0
C2-C3-C4	127.9
C2-C3-N15	111.0
C4-C3-N15	121.0
C3-C4-C5	113.9
C4-C5-C6	116.2
C5-C6-C7	112.2
C5-C6-C11	110.0
C5-C6-C14	111.2
C7-C6-C11	107.0
C7-C6-C14	116.3
C11-C6-C14	99.2
C6-C7-C8	109.8